Computed isomers (gas phase, 298.15 K)

C11H13N (±0.5 kcal/mol)

isomer: relative enthalpy (kcal/mol)
c1ccc2c(c1)C[C@H]1CCN[C@@H]21: 0.0
C=C(C)c1cccnc1C(=C)C: 23.1
Cc1ccc(C2=C[C@H](N)C2)cc1: 27.7
CCC=C=Cc1ccc(N)cc1: 29.7
C=C[C@H]1N[C@H]1Cc1ccccc1: 37.5

C11H23NO3Si (±0.7 kcal/mol)

COC(=O)N1CCCC[C@H](O[Si](C)(C)C)C1: 0.0
COC[Si](C)(C)N(C(C)=O)C1(O)CCCC1: 31.2

C10H10N2O3 (±0.2 kcal/mol)

O=[N+]([O-])c1ccc([C@H]2N[C@@H]2[C@@H]2CO2)cc1: 0.0
O=[N+]([O-])c1ccc([C@H]2N[C@@H]2[C@H]2CO2)cc1: 0.7
O=[N+]([O-])c1ccc([C@H]2N[C@H]2[C@@H]2CO2)cc1: 2.2
O=[N+]([O-])c1ccc([C@H]2N[C@H]2[C@H]2CO2)cc1: 2.4